Calculated isomers of C10H14OS (gas phase, 298.15 K, from a machine-learned potential, ±0.2 kcal/mol)

| isomer | enthalpy above the lowest of these (kcal/mol) |
| --- | --- |
| C=C[C@H](S/C=C\C(=C)C)[C@@H]1CO1 | 3.0 |
| C=C[C@H](S/C=C\C(=C)C)[C@H]1CO1 | 2.4 |
| C=C[C@H](S/C=C/C(=C)C)[C@@H]1CO1 | 0.5 |
| C=C[C@H](S/C=C/C(=C)C)[C@H]1CO1 | 0.0 |